A relaxed molecule: computed positions (Å); atoms in the order of the SMILES, hydrogens last

{"atoms": ["O", "C", "C", "C", "C", "C", "C", "C", "C", "N", "C", "C", "C", "C", "H", "H", "H", "H", "H", "H", "H", "H", "H", "H", "H", "H", "H"],
 "positions": [[0.131, 2.405, -1.191], [-0.52, 3.084, -0.136], [-0.91, 2.148, 1.017], [-1.904, 1.121, 0.571], [-1.671, -0.19, 0.564], [-0.377, -0.81, 1.003], [0.291, -1.569, -0.129], [0.378, -1.031, -1.411], [1.032, -1.755, -2.401], [1.59, -2.954, -2.206], [1.498, -3.462, -0.977], [0.867, -2.817, 0.081], [0.573, 0.212, 1.567], [0.323, 1.521, 1.595], [0.884, 1.938, -0.814], [0.108, 3.891, 0.254], [-1.414, 3.53, -0.57], [-1.373, 2.788, 1.778], [-2.862, 1.491, 0.223], [-2.436, -0.871, 0.208], [-0.587, -1.545, 1.788], [-0.062, -0.069, -1.638], [1.109, -1.354, -3.403], [1.947, -4.436, -0.829], [0.824, -3.29, 1.053], [1.502, -0.169, 1.976], [1.057, 2.192, 2.027]]}

Bonds of each atom but hydrogen, with their lengths:
O1: C2 1.413, H15 0.963
C2: O1 1.413, C3 1.535, H16 1.094, H17 1.089
C3: C2 1.535, C4 1.497, C14 1.499, H18 1.097
C4: C3 1.497, C5 1.332, H19 1.084
C5: C4 1.332, C6 1.501, H20 1.084
C6: C5 1.501, C7 1.518, C13 1.505, H21 1.096
C7: C6 1.518, C8 1.393, C12 1.390
C8: C7 1.393, C9 1.390, H22 1.082
C9: C8 1.390, N10 1.337, H23 1.082
N10: C9 1.337, C11 1.333
C11: N10 1.333, C12 1.391, H24 1.083
C12: C7 1.390, C11 1.391, H25 1.082
C13: C6 1.505, C14 1.333, H26 1.084
C14: C3 1.499, C13 1.333, H27 1.084

Double bonds: C4=C5, C13=C14
Aromatic bonds: C7:C8, C7:C12, C8:C9, C9:N10, N10:C11, C11:C12

SMILES: OC[C@H]1C=C[C@@H](c2ccncc2)C=C1